Deprotonation enthalpies, computed (gas phase, 298.15 K, ±1.9 kJ/mol):

**CC(=O)NC=CCC(=O)O**

| ion formed | atom | deprotonation enthalpy (kJ/mol) |
| --- | --- | --- |
| CC(=O)NC=CCC(=O)[O-] | O | 1378.0 |
| CC(=O)[N-]C=CCC(=O)O | N | 1440.6 |
| CC(=O)NC=C[CH-]C(=O)O | C | 1469.4 |
| [CH2-]C(=O)NC=CCC(=O)O | C | 1539.3 |

**CC(=O)NC=CCF**

| ion formed | atom | deprotonation enthalpy (kJ/mol) |
| --- | --- | --- |
| CC(=O)[N-]C=CCF | N | 1448.0 |
| [CH2-]C(=O)NC=CCF | C | 1517.2 |

**CC(=O)NC=CCN**

| ion formed | atom | deprotonation enthalpy (kJ/mol) |
| --- | --- | --- |
| CC(=O)[N-]C=CCN | N | 1476.4 |
| [CH2-]C(=O)NC=CCN | C | 1546.8 |